**Bonds broken and formed (calculated, gas phase, 298.15 K, bond dissociation enthalpies in kcal/mol, machine-learned potential, ±0.5 kcal/mol)**

NC1CCN(N)C1 + water (O) -> NC1CCN(O)C1 + ammonia (N); broken N-N in NC1CCN(N)C1 60.5, O-H in water (O) 118.6; formed N-O in NC1CCN(O)C1 59.6, N-H in ammonia (N) 107.2; ΔH 179.1 - 166.8 = 12.3 kcal/mol